# Conformers of CC(=O)OC[C@@H](CN)CO, calculated (isolated molecules, atoms numbered as in the SMILES, hydrogens last, ±0.004 eV)

| conformer | shape | energy above the lowest (eV) |
| --- | --- | --- |
| 1 | C1-C2-O4-C5 178°; C2-O4-C5-C6 97°; O4-C5-C6-C7 172°; C5-C6-C7-N8 -61°; C6-C7-N8-H19 -72°; hydrogen bond O10-H···O3 1.98 Å | 0.000 |
| 2 | C1-C2-O4-C5 -179°; C2-O4-C5-C6 -96°; O4-C5-C6-C7 -55°; C5-C6-C7-N8 -53°; C6-C7-N8-H19 -163°; hydrogen bond O10-H···O3 2.00 Å | 0.030 |
| 3 | C1-C2-O4-C5 179°; C2-O4-C5-C6 -82°; O4-C5-C6-C7 169°; C5-C6-C7-N8 65°; C6-C7-N8-H19 -74°; hydrogen bond O10-H···N8 2.00 Å | 0.052 |
| 4 | C1-C2-O4-C5 -174°; C2-O4-C5-C6 -96°; O4-C5-C6-C7 -47°; C5-C6-C7-N8 -59°; C6-C7-N8-H19 -75°; hydrogen bond O10-H···O3 1.97 Å | 0.128 |
| 5 | C1-C2-O4-C5 -179°; C2-O4-C5-C6 177°; O4-C5-C6-C7 -69°; C5-C6-C7-N8 -62°; C6-C7-N8-H19 -73° | 0.128 |